Conformers (computed, isolated molecules, atoms numbered as in the SMILES, hydrogens last, machine-learned potential, ±0.1 kcal/mol)

N#CCC(=O)CC(=O)c1ccco1:

conformer,shape,energy above the lowest (kcal/mol)
1,C2-C3-C4-O5 151°; C3-C4-C6-C7 -58°; C4-C6-C7-O8 -7°; C6-C7-C9-C10 178°,0.00
2,C2-C3-C4-O5 150°; C3-C4-C6-C7 -57°; C4-C6-C7-O8 -11°; C6-C7-C9-C10 -3°,1.28
3,C2-C3-C4-O5 -152°; C3-C4-C6-C7 59°; C4-C6-C7-O8 6°; C6-C7-C9-C10 2°,1.30

C#CCC(=N)OCC(C)C:

conformer,shape,energy above the lowest (kcal/mol)
1,C2-C3-C4-N5 0°; C3-C4-O6-C7 180°; C4-O6-C7-C8 178°; O6-C7-C8-C9 -63°,0.00
2,C2-C3-C4-N5 0°; C3-C4-O6-C7 -180°; C4-O6-C7-C8 83°; O6-C7-C8-C9 59°,0.22
3,C2-C3-C4-N5 0°; C3-C4-O6-C7 179°; C4-O6-C7-C8 179°; O6-C7-C8-C9 62°,0.31

C=CO[C@H]([SiH3])/C=C/C(F)F:

conformer,shape,energy above the lowest (kcal/mol)
1,C1-C2-O3-C4 -5°; C2-O3-C4-Si5 -159°; O3-C4-C6-C7 10°; C6-C7-C8-F9 -123°,0.00
2,C1-C2-O3-C4 -178°; C2-O3-C4-Si5 -163°; O3-C4-C6-C7 10°; C6-C7-C8-F9 121°,1.02
3,C1-C2-O3-C4 -1°; C2-O3-C4-Si5 -166°; O3-C4-C6-C7 -151°; C6-C7-C8-F9 7°,1.12
4,C1-C2-O3-C4 1°; C2-O3-C4-Si5 -84°; O3-C4-C6-C7 9°; C6-C7-C8-F9 -6°,1.28
5,C1-C2-O3-C4 1°; C2-O3-C4-Si5 -84°; O3-C4-C6-C7 -143°; C6-C7-C8-F9 -124°,1.64

C=CO[C@H]([SiH3])/C=C\C(F)F:

conformer,shape,energy above the lowest (kcal/mol)
1,C1-C2-O3-C4 -1°; C2-O3-C4-Si5 -167°; O3-C4-C6-C7 -157°; C6-C7-C8-F9 -136°,0.00
2,C1-C2-O3-C4 -3°; C2-O3-C4-Si5 -163°; O3-C4-C6-C7 32°; C6-C7-C8-F9 -107°,0.10
3,C1-C2-O3-C4 -7°; C2-O3-C4-Si5 -160°; O3-C4-C6-C7 22°; C6-C7-C8-F9 73°,0.73
4,C1-C2-O3-C4 -173°; C2-O3-C4-Si5 -167°; O3-C4-C6-C7 23°; C6-C7-C8-F9 -128°,1.22
5,C1-C2-O3-C4 1°; C2-O3-C4-Si5 -86°; O3-C4-C6-C7 -145°; C6-C7-C8-F9 -154°,1.76

CS(=O)(=O)/C(O)=C/C(=O)CCl:

conformer,shape,energy above the lowest (kcal/mol)
1,C1-S2-C5-O6 52°; S2-C5-O6-H15 178°; C5-C7-C8-O9 -2°; C7-C8-C10-Cl11 -38°; hydrogen bond O6-H···O9 1.68 Å,0.00
2,C1-S2-C5-O6 53°; S2-C5-O6-H15 177°; C5-C7-C8-O9 -2°; C7-C8-C10-Cl11 -179°; hydrogen bond O6-H···O9 1.70 Å,0.47
3,C1-S2-C5-O6 -98°; S2-C5-O6-H15 -11°; C5-C7-C8-O9 -167°; C7-C8-C10-Cl11 67°; hydrogen bond O6-H···O4 1.99 Å,5.80
4,C1-S2-C5-O6 92°; S2-C5-O6-H15 17°; C5-C7-C8-O9 -162°; C7-C8-C10-Cl11 65°; hydrogen bond O6-H···O3 2.03 Å,6.26
5,C1-S2-C5-O6 -98°; S2-C5-O6-H15 -12°; C5-C7-C8-O9 176°; C7-C8-C10-Cl11 -179°; hydrogen bond O6-H···O4 1.98 Å,6.49

CS(=O)(=O)/C(O)=C\C(=O)CCl:

conformer,shape,energy above the lowest (kcal/mol)
1,C1-S2-C5-O6 -112°; S2-C5-O6-H15 -2°; C5-C7-C8-O9 -21°; C7-C8-C10-Cl11 57°; hydrogen bond O6-H···O4 1.86 Å,0.00
2,C1-S2-C5-O6 -111°; S2-C5-O6-H15 -2°; C5-C7-C8-O9 -20°; C7-C8-C10-Cl11 -44°; hydrogen bond O6-H···O3 1.87 Å,0.27
3,C1-S2-C5-O6 -111°; S2-C5-O6-H15 -2°; C5-C7-C8-O9 -22°; C7-C8-C10-Cl11 176°; hydrogen bond O6-H···O4 1.87 Å,1.05